# Electron affinities of radicals (calculated, gas phase, 298.15 K, ±2 kJ/mol)

| radical | anion | electron affinity (kJ/mol) |
| --- | --- | --- |
| COc1cncc([N]C(C)=O)c1 | COc1cncc([N-]C(C)=O)c1 | 282 |
| [CH2]C(=O)Nc1cncc(OC)c1 | [CH2-]C(=O)Nc1cncc(OC)c1 | 211 |